Tautomeric equilibria, calculated (isolated molecules, 298.15 K, from a machine-learned potential, ±0.4 kcal/mol)

tautomer A	tautomer B	ΔH (A to B) (kcal/mol)	ΔG (A to B) (kcal/mol)
N=C1CC(C(N)=O)N=N1	NC(=O)c1cc(N)[nH]n1	-25.1	-25.7
N=C(O)c1cc(N)[nH]n1	NC(=O)c1cc(N)[nH]n1	-12.4	-13.3
N=C(O)C1=NN=C(N)C1	NC(=O)c1cc(N)[nH]n1	-22.9	-24.1
N=C1CC(C(=N)O)=NN1	NC(=O)c1cc(N)[nH]n1	-24.3	-25.3
NC(=O)CNC(O)=CCl	NC(=O)CNC(=O)CCl	-23.1	-23.2
N=C(O)CNC(O)=CCl	NC(=O)CNC(=O)CCl	-36.1	-35.8
NC(O)=CNC(=O)CCl	NC(=O)CNC(=O)CCl	-19.6	-20.2
N=C(O)CNC(=O)CCl	NC(=O)CNC(=O)CCl	-11.9	-12.4
N#CCN=C(O)OCC=O	N#CCNC(=O)OCC=O	-17.5	-17.7
N#CCN=C(O)OC=CO	N#CCNC(=O)OCC=O	-23.0	-23.9
N#CCNC(=O)OC=CO	N#CCNC(=O)OCC=O	-7.2	-7.1
COC(O)=C1CCOC1=O	COC(=O)C1CCOC1=O	-10.4	-10.7
COC(=O)C1=C(O)OCC1	COC(=O)C1CCOC1=O	-9.0	-9.4
CCNS(=O)(=O)c1cccc(C(=N)O)c1	CCNS(=O)(=O)c1cccc(C(N)=O)c1	-11.9	-12.2
C=C(O)Oc1ccc(Br)nc1	CC(=O)Oc1ccc(Br)nc1	-24.5	-24.8
OCC1CC(=C(O)O)CO1	O=C(O)C1COC(CO)C1	-24.8	-24.2
C=CCOC(C=C)=[N+]([O-])O	C=CCOC(C=C)[N+](=O)[O-]	-8.2	-8.4
C=NOC(O)=Cc1ccccc1	C=NOC(=O)Cc1ccccc1	-17.0	-16.9
CCNC(O)=C(N)S	CCNC(=O)C(N)S	-19.4	-19.6
CCN=C(O)C(N)S	CCNC(=O)C(N)S	-14.0	-14.4
CCNC(O)C(=N)S	CCNC(=O)C(N)S	-17.3	-17.9
CCNC(O)C(N)=S	CCNC(=O)C(N)S	-8.0	-8.7
CC(=O)C=C(O)C=CF	CC(=O)CC(=O)C=CF	4.3	3.9
C=C(O)CC(=O)C=CF	CC(=O)CC(=O)C=CF	-11.3	-11.7
CC(O)=CC(=O)C=CF	CC(=O)CC(=O)C=CF	4.0	3.2
C=C(O)C=C(O)C=CF	CC(=O)CC(=O)C=CF	-13.5	-14.3
CC(O)=Cc1cccc2ccccc12	1-(2-oxopropyl)naphthalene, CC(=O)Cc1cccc2ccccc12	-7.9	-8.3
C=C(O)Cc1cccc2ccccc12	1-(2-oxopropyl)naphthalene, CC(=O)Cc1cccc2ccccc12	-11.9	-12.4